# Vibrations of O=C(C[C@H]1CN[C@@H]2CCC[C@@H]12)c1ccnc2ccccc12, C18H20N2O (computed, gas phase, harmonic)

Harmonic vibrations (cm^-1): 17, 22, 40, 74, 85, 112, 130, 171, 179, 186, 208, 232, 259, 331, 367, 399, 409, 414, 462, 473, 511, 527, 541, 584, 594, 602, 620, 641, 658, 687, 752, 768, 778, 803, 826, 839, 841, 857, 872, 888, 898, 904, 936, 955, 969, 976, 980, 985, 988, 1001, 1007, 1028, 1039, 1060, 1080, 1104, 1125, 1147, 1157, 1160, 1164, 1172, 1189, 1203, 1220, 1238, 1243, 1256, 1260, 1271, 1280, 1287, 1301, 1316, 1327, 1329, 1339, 1342, 1383, 1390, 1394, 1411, 1419, 1425, 1436, 1456, 1466, 1492, 1497, 1502, 1520, 1524, 1548, 1610, 1627, 1660, 1746, 2901, 2991, 3021, 3023, 3036, 3056, 3068, 3077, 3080, 3096, 3107, 3112, 3121, 3165, 3186, 3199, 3200, 3212, 3236, 3542
Zero-point energy: 9.481 eV
Entropy at 298.15 K (vibrations below 60 cm^-1 counted as 60): 555.3 J/(mol K)
Rotational constants (GHz): 0.593, 0.187, 0.167